## Calculated interaction energies (gas phase, molecules kept rigid in the shapes that they have in contact, zero with the same shapes far apart, ±0.4 kJ/mol)

### Nc1ccco1 and chloromethane, CCl, N···Cl

distance (Å): energy (kJ/mol)
3.11: -9
3.31: -18
3.51: -19
3.71: -18
3.91: -16
4.21: -12
4.51: -9
5.01: -6
5.51: -4
6.51: -2
7.51: -1
9.51: 0

### OC[C@@H](Br)CF and dimethyl ether, COC, H···O

1.43: -6
1.63: -27
1.83: -32
2.03: -29
2.23: -25
2.53: -18
2.83: -13
3.33: -8
3.83: -5
4.83: -2
5.83: -1
7.83: 0

### PC[C@@H]1CO1 and acetic acid, CC(=O)O, O···H

1.40: -3
1.60: -25
1.80: -30
2.00: -27
2.20: -23
2.50: -16
2.80: -11
3.30: -6
3.80: -3
4.80: -1
5.80: 0
7.80: 0

### C=C(C)[C@@H]1C=N1 and methanethiol, CS, C···S

3.04: -9
3.24: -14
3.44: -16
3.64: -15
3.84: -13
4.14: -11
4.44: -8
4.94: -5
5.44: -3
6.44: -1
7.44: -1
9.44: 0

### acetonitrile, CC#N and nitromethane, C[N+](=O)[O-], C···N

2.70: -14
2.90: -26
3.10: -29
3.30: -27
3.50: -24
3.80: -19
4.10: -15
4.60: -10
5.10: -7
6.10: -4
7.10: -2
9.10: -1

### C[C@@H](Cl)Br and acetaldehyde, CC=O, Br···C

3.41: -13
3.61: -20
3.81: -21
4.01: -20
4.21: -18
4.51: -14
4.81: -11
5.31: -7
5.81: -5
6.81: -2
7.81: -1
9.81: 0